# Enthalpies of homolysis (calculated, gas phase, 298.15 K, from a machine-learned potential, ±2 kJ/mol)

## N#Cc1coc(C=O)n1

| bond | radicals formed | enthalpy of homolysis (kJ/mol) |
| --- | --- | --- |
| C-H | N#Cc1coc([C]=O)n1 + [H] (hydrogen atom) | 392.5 |
| C-C | N#Cc1co[c]n1 + [CH]=O (formyl radical) | 428.3 |
| C-H | N#Cc1[c]oc(C=O)n1 + [H] (hydrogen atom) | 514.0 |
| C-C | [C]#N + O=Cc1n[c]co1 | 568.4 |

## C1CNC2SCCC2C1

| bond | radicals formed | enthalpy of homolysis (kJ/mol) |
| --- | --- | --- |
| C-H | C1CN[C]2SCCC2C1 + [H] (hydrogen atom) | 375.1 |
| C-H | [CH]1CC2CCCNC2S1 + [H] (hydrogen atom) | 380.9 |
| C-H | [CH]1CCC2CCSC2N1 + [H] (hydrogen atom) | 399.0 |
| N-H | C1C[N]C2SCCC2C1 + [H] (hydrogen atom) | 405.8 |
| C-H | [CH]1CCNC2SCCC12 + [H] (hydrogen atom) | 411.3 |
| C-H | [CH]1CSC2NCCCC12 + [H] (hydrogen atom) | 413.2 |
| C-H | C1CNC2SCC[C]2C1 + [H] (hydrogen atom) | 414.8 |
| C-H | [CH]1CNC2SCCC2C1 + [H] (hydrogen atom) | 421.2 |